Enthalpies of isomers, computed (gas phase, 298.15 K):

C9H10F2S (±2 kJ/mol)

isomer: ΔH relative to the lowest isomer listed (kJ/mol)
- C#C[C@@H]1C[C@@](C)(C(F)F)[C@H]2S[C@@H]12: 180.0
- FC(F)c1ccc(C2CCC2)s1: 89.1
- CSc1cccc(C)c1C(F)F: 0.0

C8H10FOP (±2 kJ/mol)

- COC[P@@H]c1ccc(F)cc1: 236.7
- OC[P@@H]Cc1ccc(F)cc1: 188.0
- OCC[P@@H]c1ccc(F)cc1: 187.7
- FCC[P@@H]Oc1ccccc1: 155.7
- CP(C)(=O)c1cccc(F)c1: 0.0

C11H13FN6OS2 (±1.3 kJ/mol)

- N#C[C@@]1(NC(=O)c2nnsn2)CCC[C@]2(F)CSCN[C@H]21: 13.8
- N#C[C@@]1(NC(=O)c2nnsn2)CCC[C@@]2(F)CSCN[C@@H]21: 11.4
- N#C[C@@]1(NC(=O)c2nnsn2)CCC[C@@]2(F)CSCN[C@H]21: 0.9
- N#C[C@@]1(NC(=O)c2nnsn2)CCC[C@]2(F)CSCN[C@@H]21: 0.0

C12H20F3NO4 (±1.3 kJ/mol)

- C[C@@H]1C[C@@H]([N+](=O)[O-])[C@@](O)(C(C)(C)C)[C@@H]1OCC(F)(F)F: 11.0
- C[C@@H]1C[C@@H]([N+](=O)[O-])[C@](O)(C(C)(C)C)[C@@H]1OCC(F)(F)F: 7.3
- C[C@@H]1C[C@@H]([N+](=O)[O-])[C@](O)(C(C)(C)C)[C@H]1OCC(F)(F)F: 6.2
- C[C@@H]1C[C@H]([N+](=O)[O-])[C@@](O)(C(C)(C)C)[C@@H]1OCC(F)(F)F: 0.0

C5H11NO2 (±1.5 kJ/mol)

- N[C@@H](CO)C[C@@H]1CO1: 163.3
- NCC[C@@H](C=O)CO: 81.5
- CC(=O)[C@@H](O)CCN: 40.0
- CCCNC(=O)CO: 0.0

C6H10N2O2S (±0.9 kJ/mol)

- C=C[C@@H](N/C=C/SC)[N+](=O)[O-]: 12.3
- C=C[C@@H](N/C=C\SC)[N+](=O)[O-]: 0.0

C7H10N2 (±0.8 kJ/mol)

- C=CC[C@@H]1N[C@@H]1CC#N: 2.9
- C=CC[C@@H]1N[C@H]1CC#N: 0.0

C6H11NO (±0.8 kJ/mol)

- ON[C@@H]1C[C@@H]2CC[C@@H]21: 0.9
- ON[C@@H]1C[C@H]2CC[C@H]21: 0.0